Reaction energies (calculated, gas phase, 298.15 K, ±3 to 6 kJ/mol)

reaction	type	ΔH (kJ/mol)	Gibbs energy of reaction (kJ/mol)
COC(=O)Oc1ccc(C(=O)NC2CCCSC2)c(S(N)(=O)=O)c1 + chlorine (ClCl) -> COC(=O)Oc1ccc(C(=O)NC2CCCSC2Cl)c(S(N)(=O)=O)c1 + hydrogen chloride (Cl)	chlorination of a saturated carbon	-123	-120
COC(=O)Oc1ccc(C(=O)NC2CCCSC2)c(S(N)(=O)=O)c1 + water (O) -> methanol (CO) + NS(=O)(=O)c1cc(OC(=O)O)ccc1C(=O)NC1CCCSC1	hydrolysis of the C(=O)-O bond	29	22
COC(=O)Oc1ccc(C(=O)NC2CCCSC2)c(S(N)(=O)=O)c1 + methane (C) -> COC(=O)Oc1ccc(C)c(S(N)(=O)=O)c1 + O=CNC1CCCSC1	exchange of groups with methane	26	9
COC(=O)Oc1ccc(C(=O)NC2CCCSC2)c(S(N)(=O)=O)c1 + nitric acid (O[N+](=O)[O-]) -> COC(=O)Oc1cc([N+](=O)[O-])c(C(=O)NC2CCCSC2)c(S(N)(=O)=O)c1 + water (O)	nitration of the aromatic ring with nitric acid	-90	-85
COC(=O)Oc1ccc(C(=O)NC2CCCSC2)c(S(N)(=O)=O)c1 + chlorine (ClCl) -> COC(=O)Oc1ccc(C(=O)NC2CCCSC2)c(S(N)(=O)=O)c1Cl + hydrogen chloride (Cl)	chlorination of the aromatic ring	-99	-94
COC(=O)Oc1ccc(C(=O)NC2CCCSC2)c(S(N)(=O)=O)c1 + water (O) -> COC(=O)O + NS(=O)(=O)c1cc(O)ccc1C(=O)NC1CCCSC1	hydrolysis of the C(=O)-O bond	-29	-36
COC(=O)Oc1ccc(C(=O)NC2CCCSC2)c(S(N)(=O)=O)c1 + hydrogen peroxide (OO) -> COC(=O)Oc1ccc(C(=O)NC2CCCS(=O)C2)c(S(N)(=O)=O)c1 + water (O)	oxidation of the sulfur atom with hydrogen peroxide	-228	-222
COC(=O)Oc1ccc(C(=O)NC2CCCSC2)c(S(N)(=O)=O)c1 + chlorine (ClCl) -> COC(=O)Oc1cc(Cl)c(C(=O)NC2CCCSC2)c(S(N)(=O)=O)c1 + hydrogen chloride (Cl)	chlorination of the aromatic ring	-127	-124
CSC(N)C(=O)NCC(C)=O + chlorine (ClCl) -> CSC(N)C(=O)NCC(=O)CCl + hydrogen chloride (Cl)	chlorination of a saturated carbon	-104	-94
CSC(N)C(=O)NCC(C)=O + water (O) -> CC(=O)CN + CSC(N)C(=O)O	hydrolysis of the C(=O)-N bond	31	24
CSC(N)C(=O)NCC(C)=O + methane (C) -> acetaldehyde (CC=O) + CCNC(=O)C(N)SC	exchange of groups with methane	35	30
CSC(N)C(=O)NCC(C)=O + hydrogen cyanide (C#N) -> CSC(N)C(=O)NCC(C)(O)C#N	addition of hydrogen cyanide to the carbonyl group	-55	1
CSC(N)C(=O)NCC(C)=O + hydrogen peroxide (OO) -> CC(=O)CNC(=O)C(N)S(C)=O + water (O)	oxidation of the sulfur atom with hydrogen peroxide	-228	-219
CSC(N)C(=O)NCC(C)=O + hydroxylamine (NO) -> CSC(N)C(=O)NCC(C)=NO + water (O)	oxime formation	-47	-37
CSC(N)C(=O)NCC(C)=O + methylamine (CN) -> CN=C(C)CNC(=O)C(N)SC + water (O)	imine formation with methylamine	-7	-1
CSC(N)C(=O)NCC(C)=O + hydrogen ([H][H]) -> CSC(N)C(=O)NCC(C)O	hydrogenation of the C=O bond	-63	-18
C=Cn1nnc(C(=O)Nc2ccccc2)n1 + water (O) -> CC(O)n1nnc(C(=O)Nc2ccccc2)n1	addition of water to the C=C bond	-61	-14
C=Cn1nnc(C(=O)Nc2ccccc2)n1 + hydrogen bromide (Br) -> CC(Br)n1nnc(C(=O)Nc2ccccc2)n1	addition of hydrogen bromide to the C=C bond	-63	-18
C=Cn1nnc(C(=O)Nc2ccccc2)n1 + 1,3-butadiene (C=CC=C) -> O=C(Nc1ccccc1)c1nnn(C2CC=CCC2)n1	Diels-Alder reaction with 1,3-butadiene	-176	-114
C=Cn1nnc(C(=O)Nc2ccccc2)n1 + methane (C) -> C=Cn1nnc(C)n1 + O=CNc1ccccc1	exchange of groups with methane	20	6
C=Cn1nnc(C(=O)Nc2ccccc2)n1 + hydrogen bromide (Br) -> O=C(Nc1ccccc1)c1nnn(CCBr)n1	addition of hydrogen bromide to the C=C bond	-64	-18
C=Cn1nnc(C(=O)Nc2ccccc2)n1 + nitric acid (O[N+](=O)[O-]) -> C=Cn1nnc(C(=O)Nc2ccc([N+](=O)[O-])cc2)n1 + water (O)	nitration of the aromatic ring with nitric acid	-129	-122
C=Cn1nnc(C(=O)Nc2ccccc2)n1 + nitric acid (O[N+](=O)[O-]) -> C=Cn1nnc(C(=O)Nc2cccc([N+](=O)[O-])c2)n1 + water (O)	nitration of the aromatic ring with nitric acid	-126	-119
C=Cn1nnc(C(=O)Nc2ccccc2)n1 + water (O) -> O=C(Nc1ccccc1)c1nnn(CCO)n1	addition of water to the C=C bond	-42	6